**Geometry, calculated (gas phase, Å, at the energy minimum)**

30
C14H13NO2
C -1.2346 0.2087 2.4647
H 0.8356 1.5560 -0.6616
H -3.5250 -2.1792 3.1456
C 0.3696 0.6076 -0.9467
C -3.1630 -1.1684 3.3237
H 3.5295 -0.9178 -0.9240
H 0.3632 1.3818 1.6432
H 1.1240 -1.4098 -1.0876
C 3.7180 2.2845 -0.8222
C 3.3271 1.1526 -0.6856
N 0.5569 0.3986 -3.2725
C -0.5684 0.1704 0.1401
C -0.2940 0.8862 -2.2909
H 4.0872 3.2731 -0.9393
C 1.4839 -0.3963 -1.2834
C 2.8026 -0.2036 -0.5380
H 2.6508 -0.4217 0.5198
C -0.4097 0.6521 1.4363
C -1.5737 -0.7640 -0.1057
H -1.0941 0.5948 3.4660
C -2.2429 -0.7214 2.2234
C -2.3972 -1.2017 0.9224
O 2.5409 -0.7527 -3.4608
H -4.0319 -0.5125 3.3896
H 0.3913 0.5445 -4.2554
O -1.3357 1.4484 -2.5020
H -3.1758 -1.9233 0.7114
H -1.7261 -1.1441 -1.1082
C 1.6518 -0.2938 -2.7912
H -2.6601 -1.1490 4.2889

Structure: C#CC[C@@H]1C(=O)NC(=O)[C@H]1c1ccc(C)cc1